Calculated conformers of CC(=O)Nc1c(O)nsc1C(=O)N[C@H]1CCCCC[C@H]2CCC[C@@H]21 (gas phase, atoms numbered as in the SMILES, hydrogens last, ±0.4 kJ/mol)

conformer: shape, ΔE (kJ/mol)
- 1: C1-C2-N4-C5 -178°; C2-N4-C5-C6 -18°; C5-C6-O7-H29 14°; S9-C10-C11-O12 -167°; C10-C11-N13-C14 180°; hydrogen bond N4-H···O12 1.86 Å; hydrogen bond O7-H···O3 1.61 Å, 0.0
- 2: C1-C2-N4-C5 -179°; C2-N4-C5-C6 -9°; C5-C6-O7-H29 7°; S9-C10-C11-O12 -174°; C10-C11-N13-C14 180°; hydrogen bond N4-H···O12 1.83 Å; hydrogen bond O7-H···O3 1.60 Å, 0.2
- 3: C1-C2-N4-C5 -177°; C2-N4-C5-C6 -13°; C5-C6-O7-H29 9°; S9-C10-C11-O12 -172°; C10-C11-N13-C14 178°; hydrogen bond N4-H···O12 1.84 Å; hydrogen bond O7-H···O3 1.61 Å, 1.6
- 4: C1-C2-N4-C5 -174°; C2-N4-C5-C6 -21°; C5-C6-O7-H29 15°; S9-C10-C11-O12 -166°; C10-C11-N13-C14 178°; hydrogen bond N4-H···O12 1.87 Å; hydrogen bond O7-H···O3 1.62 Å, 1.9
- 5: C1-C2-N4-C5 -177°; C2-N4-C5-C6 -16°; C5-C6-O7-H29 11°; S9-C10-C11-O12 -168°; C10-C11-N13-C14 -179°; hydrogen bond N4-H···O12 1.85 Å; hydrogen bond O7-H···O3 1.61 Å, 2.7